**Calculated deprotonation enthalpies (isolated molecules, 298.15 K, ±0.5 kcal/mol)**

OCCCOCCl:

ion formed: atom; deprotonation enthalpy (kcal/mol)
- [O-]CCCOCCl: O; 370.3

NC1CCN(C=O)CC1:

- [NH-]C1CCN(C=O)CC1: N; 384.0

CC(=O)c1nnon1:

- [CH2-]C(=O)c1nnon1: C; 347.1